# Enthalpies of homolysis (computed, isolated molecules, 298.15 K, ±2 kJ/mol)

## CC(=O)C1COC(=O)C1

bond	radicals formed	enthalpy of homolysis (kJ/mol)
C-C	acetyl radical, C[C]=O + O=C1C[CH]CO1	337
C-C	methyl radical, [CH3] + O=[C]C1COC(=O)C1	359
C-H	CC(=O)[C]1COC(=O)C1 + hydrogen atom, [H]	372
C-H	CC(=O)C1[CH]C(=O)OC1 + hydrogen atom, [H]	399
C-H	[CH2]C(=O)C1COC(=O)C1 + hydrogen atom, [H]	401
C-H	CC(=O)C1[CH]OC(=O)C1 + hydrogen atom, [H]	406

## COC1CCC(C(N)=O)CC1

bond	radicals formed	enthalpy of homolysis (kJ/mol)
C-O	methyl radical, [CH3] + NC(=O)C1CCC([O])CC1	350
C-C	COC1CC[CH]CC1 + N[C]=O	362
C-O	methoxy radical, C[O] + NC(=O)C1CC[CH]CC1	363
C-H	COC1CC[C](C(N)=O)CC1 + hydrogen atom, [H]	388
C-H	[CH2]OC1CCC(C(N)=O)CC1 + hydrogen atom, [H]	399
C-H	CO[C]1CCC(C(N)=O)CC1 + hydrogen atom, [H]	399
C-N	COC1CCC([C]=O)CC1 + amino radical, [NH2]	411
C-H	COC1C[CH]C(C(N)=O)CC1 + hydrogen atom, [H]	417
C-H	COC1[CH]CC(C(N)=O)CC1 + hydrogen atom, [H]	417
N-H	COC1CCC(C([NH])=O)CC1 + hydrogen atom, [H]	468

## C=CC1CCCC1NC(C)=O

bond	radicals formed	enthalpy of homolysis (kJ/mol)
C-H	C=C[C]1CCCC1NC(C)=O + hydrogen atom, [H]	345
C-C	C=CC1CCCC1N[C]=O + methyl radical, [CH3]	369
C-H	C=CC1CCC[C]1NC(C)=O + hydrogen atom, [H]	382
C-N	C=CC1[CH]CCC1 + CC([NH])=O	394
C-N	C=CC1CCCC1[NH] + acetyl radical, C[C]=O	403
C-H	C=CC1C[CH]CC1NC(C)=O + hydrogen atom, [H]	404
C-H	C=CC1CC[CH]C1NC(C)=O + hydrogen atom, [H]	406
C-H	C=CC1[CH]CCC1NC(C)=O + hydrogen atom, [H]	406
C-H	[CH2]C(=O)NC1CCCC1C=C + hydrogen atom, [H]	411
C-C	vinyl radical, [CH]=C + CC(=O)NC1[CH]CCC1	411
N-H	C=CC1CCCC1[N]C(C)=O + hydrogen atom, [H]	444
C-H	C=[C]C1CCCC1NC(C)=O + hydrogen atom, [H]	452
C-H	[CH]=CC1CCCC1NC(C)=O + hydrogen atom, [H]	466

## CC(=O)OCC(=O)Nc1cccc(N)c1

bond	radicals formed	enthalpy of homolysis (kJ/mol)
C-O	CC([O])=O + [CH2]C(=O)Nc1cccc(N)c1	352
C-N	CC(=O)OC[C]=O + [NH]c1cccc(N)c1	358
C-C	[CH2]OC(C)=O + Nc1cccc(N[C]=O)c1	360
N-H	CC(=O)OCC(=O)Nc1cccc([NH])c1 + hydrogen atom, [H]	384
C-H	CC(=O)O[CH]C(=O)Nc1cccc(N)c1 + hydrogen atom, [H]	387
C-C	methyl radical, [CH3] + Nc1cccc(NC(=O)CO[C]=O)c1	398
N-H	CC(=O)OCC(=O)[N]c1cccc(N)c1 + hydrogen atom, [H]	399
C-O	acetyl radical, C[C]=O + Nc1cccc(NC(=O)C[O])c1	409
C-H	[CH2]C(=O)OCC(=O)Nc1cccc(N)c1 + hydrogen atom, [H]	416
C-N	CC(=O)OCC(=O)Nc1c[c]ccc1 + amino radical, [NH2]	438
C-N	CC(=O)OCC([NH])=O + Nc1c[c]ccc1	469
C-H	CC(=O)OCC(=O)Nc1c[c]cc(N)c1 + hydrogen atom, [H]	472
C-H	CC(=O)OCC(=O)Nc1[c]c(N)ccc1 + hydrogen atom, [H]	477
C-H	CC(=O)OCC(=O)Nc1cc[c]c(N)c1 + hydrogen atom, [H]	477
C-H	CC(=O)OCC(=O)Nc1[c]ccc(N)c1 + hydrogen atom, [H]	478

## CC(=O)CNCN

bond	radicals formed	enthalpy of homolysis (kJ/mol)
C-H	CC(=O)[CH]NCN + hydrogen atom, [H]	319
C-C	acetyl radical, C[C]=O + [CH2]NCN	324
C-N	[CH2]C(C)=O + [NH]CN	326
C-N	CC(=O)C[NH] + [CH2]N	332
C-N	[CH2]NCC(C)=O + amino radical, [NH2]	342
C-C	methyl radical, [CH3] + NCNC[C]=O	356
C-H	CC(=O)CN[CH]N + hydrogen atom, [H]	387
C-H	[CH2]C(=O)CNCN + hydrogen atom, [H]	406
N-H	CC(=O)C[N]CN + hydrogen atom, [H]	407
N-H	CC(=O)CNC[NH] + hydrogen atom, [H]	422

## CC(=O)CC=CC(O)Oc1ccccc1

bond	radicals formed	enthalpy of homolysis (kJ/mol)
C-O	CC(=O)CC=C[CH]O + phenoxy radical, [O]c1ccccc1	223
C-C	acetyl radical, C[C]=O + [CH2]C=CC(O)Oc1ccccc1	294
C-H	CC(=O)CC=C[C](O)Oc1ccccc1 + hydrogen atom, [H]	341
C-H	CC(=O)[CH]C=CC(O)Oc1ccccc1 + hydrogen atom, [H]	345
C-O	CC(=O)CC=C[CH]Oc1ccccc1 + hydroxyl radical, [OH]	360
C-C	methyl radical, [CH3] + O=[C]CC=CC(O)Oc1ccccc1	361
C-C	[CH2]C(C)=O + [CH]=CC(O)Oc1ccccc1	407
C-H	[CH2]C(=O)CC=CC(O)Oc1ccccc1 + hydrogen atom, [H]	412
C-C	[CH]=CCC(C)=O + O[CH]Oc1ccccc1	423
C-O	CC(=O)CC=CC([O])O + phenyl radical, [c]1ccccc1	427
C-H	CC(=O)C[C]=CC(O)Oc1ccccc1 + hydrogen atom, [H]	449
O-H	CC(=O)CC=CC([O])Oc1ccccc1 + hydrogen atom, [H]	456
C-H	CC(=O)CC=[C]C(O)Oc1ccccc1 + hydrogen atom, [H]	461
C-H	CC(=O)CC=CC(O)Oc1c[c]ccc1 + hydrogen atom, [H]	470
C-H	CC(=O)CC=CC(O)Oc1[c]cccc1 + hydrogen atom, [H]	475
C-H	CC(=O)CC=CC(O)Oc1cc[c]cc1 + hydrogen atom, [H]	475

## CS(=O)(=O)c1cccc(Cc2ccccc2)c1

bond	radicals formed	enthalpy of homolysis (kJ/mol)
C-S	methyl radical, [CH3] + O=[S](=O)c1cccc(Cc2ccccc2)c1	301
C-H	CS(=O)(=O)c1cccc([CH]c2ccccc2)c1 + hydrogen atom, [H]	348
C-S	C[S](=O)=O + [c]1cccc(Cc2ccccc2)c1	349
C-C	[CH2]c1cccc(S(C)(=O)=O)c1 + phenyl radical, [c]1ccccc1	381
C-C	CS(=O)(=O)c1c[c]ccc1 + benzyl radical, [CH2]c1ccccc1	384
C-H	[CH2]S(=O)(=O)c1cccc(Cc2ccccc2)c1 + hydrogen atom, [H]	437
C-H	CS(=O)(=O)c1cccc(Cc2c[c]ccc2)c1 + hydrogen atom, [H]	471
C-H	CS(=O)(=O)c1cccc(Cc2[c]cccc2)c1 + hydrogen atom, [H]	472
C-H	CS(=O)(=O)c1cc[c]c(Cc2ccccc2)c1 + hydrogen atom, [H]	472
C-H	CS(=O)(=O)c1cccc(Cc2cc[c]cc2)c1 + hydrogen atom, [H]	473
C-H	CS(=O)(=O)c1c[c]cc(Cc2ccccc2)c1 + hydrogen atom, [H]	473
C-H	CS(=O)(=O)c1[c]c(Cc2ccccc2)ccc1 + hydrogen atom, [H]	478
C-H	CS(=O)(=O)c1[c]ccc(Cc2ccccc2)c1 + hydrogen atom, [H]	481

## Cc1ccc2cccc(C3CC3)c2c1

bond	radicals formed	enthalpy of homolysis (kJ/mol)
C-H	[CH2]c1ccc2cccc(C3CC3)c2c1 + hydrogen atom, [H]	371
C-H	Cc1ccc2cccc([C]3CC3)c2c1 + hydrogen atom, [H]	399
C-C	methyl radical, [CH3] + [c]1ccc2cccc(C3CC3)c2c1	433
C-H	Cc1ccc2cccc(C3[CH]C3)c2c1 + hydrogen atom, [H]	455
C-C	Cc1ccc2ccc[c]c2c1 + [CH]1CC1	470
C-H	Cc1ccc2cc[c]c(C3CC3)c2c1 + hydrogen atom, [H]	471
C-H	Cc1[c]cc2cccc(C3CC3)c2c1 + hydrogen atom, [H]	471
C-H	Cc1[c]c2c(C3CC3)cccc2cc1 + hydrogen atom, [H]	471
C-H	Cc1ccc2c[c]cc(C3CC3)c2c1 + hydrogen atom, [H]	471
C-H	Cc1c[c]c2cccc(C3CC3)c2c1 + hydrogen atom, [H]	472
C-H	Cc1ccc2[c]ccc(C3CC3)c2c1 + hydrogen atom, [H]	473